Conformers, calculated (gas phase, atoms numbered as in the SMILES, hydrogens last, from a machine-learned potential, ±0.004 eV)

C#CCCC(=O)[C@@H](O)CO:

conformer  shape                                                                                                                                                      relative energy (eV)
1          C2-C3-C4-C5 -179°; C3-C4-C5-O6 12°; C4-C5-C7-O8 179°; C5-C7-O8-H17 3°; C5-C7-C9-O10 -175°; hydrogen bond O8-H···O6 1.99 Å                                  0.000
2          C2-C3-C4-C5 -68°; C3-C4-C5-O6 -42°; C4-C5-C7-O8 168°; C5-C7-O8-H17 12°; C5-C7-C9-O10 -177°; hydrogen bond O8-H···O6 2.02 Å                                 0.009
3          C2-C3-C4-C5 69°; C3-C4-C5-O6 25°; C4-C5-C7-O8 180°; C5-C7-O8-H17 2°; C5-C7-C9-O10 -176°; hydrogen bond O8-H···O6 2.00 Å                                    0.015
4          C2-C3-C4-C5 -70°; C3-C4-C5-O6 -44°; C4-C5-C7-O8 170°; C5-C7-O8-H17 1°; C5-C7-C9-O10 -66°; hydrogen bond O8-H···O6 1.98 Å                                   0.023
5          C2-C3-C4-C5 -179°; C3-C4-C5-O6 5°; C4-C5-C7-O8 62°; C5-C7-O8-H17 87°; C5-C7-C9-O10 -67°; hydrogen bond O8-H···O10 2.21 Å; hydrogen bond O10-H···O6 2.20 Å  0.043

C#CCCC(=O)[C@@H](O)P(C)C:

conformer  shape                                                                                                                      relative energy (eV)
1          C2-C3-C4-C5 -69°; C3-C4-C5-O6 -27°; C4-C5-C7-O8 167°; C5-C7-O8-H18 9°; C5-C7-P9-C10 -70°; hydrogen bond O8-H···O6 1.99 Å   0.000
2          C2-C3-C4-C5 -179°; C3-C4-C5-O6 10°; C4-C5-C7-O8 174°; C5-C7-O8-H18 4°; C5-C7-P9-C10 -70°; hydrogen bond O8-H···O6 1.97 Å   0.012
3          C2-C3-C4-C5 66°; C3-C4-C5-O6 49°; C4-C5-C7-O8 172°; C5-C7-O8-H18 5°; C5-C7-P9-C10 -73°; hydrogen bond O8-H···O6 1.99 Å     0.016
4          C2-C3-C4-C5 -57°; C3-C4-C5-O6 143°; C4-C5-C7-O8 176°; C5-C7-O8-H18 5°; C5-C7-P9-C10 -172°; hydrogen bond O8-H···O6 1.96 Å  0.028
5          C2-C3-C4-C5 180°; C3-C4-C5-O6 13°; C4-C5-C7-O8 178°; C5-C7-O8-H18 3°; C5-C7-P9-C10 -173°; hydrogen bond O8-H···O6 1.95 Å   0.112

C#CCCC(=O)[C@@H](O)c1ccco1:

conformer  shape                                                                                                                       relative energy (eV)
1          C2-C3-C4-C5 179°; C3-C4-C5-O6 5°; C4-C5-C7-O8 -179°; C5-C7-O8-H20 -2°; C5-C7-C9-C10 -99°; hydrogen bond O8-H···O6 1.96 Å    0.000
2          C2-C3-C4-C5 -67°; C3-C4-C5-O6 -46°; C4-C5-C7-O8 172°; C5-C7-O8-H20 5°; C5-C7-C9-C10 -100°; hydrogen bond O8-H···O6 1.97 Å   0.011
3          C2-C3-C4-C5 70°; C3-C4-C5-O6 26°; C4-C5-C7-O8 -176°; C5-C7-O8-H20 -5°; C5-C7-C9-C10 -95°; hydrogen bond O8-H···O6 1.97 Å    0.012
4          C2-C3-C4-C5 65°; C3-C4-C5-O6 58°; C4-C5-C7-O8 177°; C5-C7-O8-H20 -2°; C5-C7-C9-C10 -97°; hydrogen bond O8-H···O6 1.97 Å     0.026
5          C2-C3-C4-C5 -54°; C3-C4-C5-O6 129°; C4-C5-C7-O8 -179°; C5-C7-O8-H20 -2°; C5-C7-C9-C10 -97°; hydrogen bond O8-H···O6 1.94 Å  0.029

C=C(C)[C@@H](O)C(=O)CC:

conformer  shape                                                                                                       relative energy (eV)
1          C1-C2-C4-O5 125°; C2-C4-O5-H16 124°; C2-C4-C6-O7 -122°; C4-C6-C8-C9 177°; hydrogen bond O5-H···O7 1.96 Å    0.000
2          C1-C2-C4-O5 130°; C2-C4-O5-H16 120°; C2-C4-C6-O7 -118°; C4-C6-C8-C9 -114°; hydrogen bond O5-H···O7 1.97 Å   0.027
3          C1-C2-C4-O5 124°; C2-C4-O5-H16 125°; C2-C4-C6-O7 -123°; C4-C6-C8-C9 66°; hydrogen bond O5-H···O7 1.96 Å     0.048
4          C1-C2-C4-O5 -111°; C2-C4-O5-H16 102°; C2-C4-C6-O7 -104°; C4-C6-C8-C9 -166°; hydrogen bond O5-H···O7 2.05 Å  0.089

C=C(C)[C@@H](O)C(=O)C[C@@H]1CO1:

conformer  shape                                                                                                                         relative energy (eV)
1          C1-C2-C4-O5 122°; C2-C4-O5-H18 120°; C2-C4-C6-O7 -120°; C4-C6-C8-C9 -138°; C6-C8-C9-C10 146°; hydrogen bond O5-H···O7 1.98 Å  0.000
2          C1-C2-C4-O5 124°; C2-C4-O5-H18 124°; C2-C4-C6-O7 -121°; C4-C6-C8-C9 98°; C6-C8-C9-C10 34°; hydrogen bond O5-H···O7 1.98 Å     0.013
3          C1-C2-C4-O5 127°; C2-C4-O5-H18 125°; C2-C4-C6-O7 -124°; C4-C6-C8-C9 167°; C6-C8-C9-C10 -93°; hydrogen bond O5-H···O7 1.98 Å   0.014
4          C1-C2-C4-O5 126°; C2-C4-O5-H18 123°; C2-C4-C6-O7 -122°; C4-C6-C8-C9 173°; C6-C8-C9-C10 -95°; hydrogen bond O5-H···O7 1.98 Å   0.015
5          C1-C2-C4-O5 -17°; C2-C4-O5-H18 164°; C2-C4-C6-O7 84°; C4-C6-C8-C9 -98°; C6-C8-C9-C10 133°; hydrogen bond O5-H···O11 1.93 Å    0.030

C=C(C)[C@@H](O)C(=O)C[C@H]1CO1:

conformer  shape                                                                                                                         relative energy (eV)
1          C1-C2-C4-O5 130°; C2-C4-O5-H18 122°; C2-C4-C6-O7 -120°; C4-C6-C8-C9 78°; C6-C8-C9-C10 -145°; hydrogen bond O5-H···O7 1.98 Å   0.000
2          C1-C2-C4-O5 128°; C2-C4-O5-H18 120°; C2-C4-C6-O7 -119°; C4-C6-C8-C9 -120°; C6-C8-C9-C10 95°; hydrogen bond O5-H···O7 1.98 Å   0.005
3          C1-C2-C4-O5 127°; C2-C4-O5-H18 126°; C2-C4-C6-O7 -124°; C4-C6-C8-C9 148°; C6-C8-C9-C10 -152°; hydrogen bond O5-H···O7 1.99 Å  0.014
4          C1-C2-C4-O5 126°; C2-C4-O5-H18 123°; C2-C4-C6-O7 -121°; C4-C6-C8-C9 178°; C6-C8-C9-C10 98°; hydrogen bond O5-H···O7 1.98 Å    0.015
5          C1-C2-C4-O5 130°; C2-C4-O5-H18 121°; C2-C4-C6-O7 -120°; C4-C6-C8-C9 -122°; C6-C8-C9-C10 -33°; hydrogen bond O5-H···O7 1.98 Å  0.024